Distorted molecules: calculated forces (meV/Å, ±9) and positions (Å); atoms in the order of the SMILES, hydrogens last

# C/C=C\c1cccc(-c2ccc(N)cc2)c1

Energy above the relaxed shape: 618 meV

atom Fx Fy Fz x y z
C1 -6 -15 -5 -2.979 1.528 -1.744
C2 32 30 -13 -3.901 0.473 -1.213
C3 -5 -15 5 -3.562 -0.729 -0.730
C4 2 3 9 -2.203 -1.269 -0.567
C5 -1 32 8 -1.963 -2.620 -0.837
C6 -16 -22 -12 -0.688 -3.148 -0.697
C7 26 27 11 0.364 -2.344 -0.275
C8 -18 4 -1 0.147 -0.998 0.032
C9 31 -60 42 1.252 -0.137 0.500
C10 -75 46 -101 2.269 -0.640 1.316
C11 442 301 162 3.311 0.165 1.751
C12 487 1812 -57 3.371 1.510 1.385
N13 1777 -11195 1036 4.424 2.426 1.775
C14 -173 -196 -88 2.360 2.023 0.570
C15 16 91 -34 1.321 1.211 0.139
C16 18 -24 -11 -1.143 -0.480 -0.113
H17 -3 -3 0 -3.405 1.979 -2.640
H18 -2 10 16 -2.836 2.333 -1.021
H19 1 -2 -4 -2.002 1.122 -1.993
H20 -24 -3 2 -4.958 0.705 -1.257
H21 -3 -5 3 -4.366 -1.402 -0.453
H22 1 -6 -6 -2.780 -3.248 -1.167
H23 1 -6 2 -0.508 -4.189 -0.928
H24 -2 -4 -2 1.360 -2.757 -0.196
H25 16 4 9 2.234 -1.673 1.634
H26 -1 -22 31 4.084 -0.251 2.385
H27 -626 1398 -1452 4.903 2.005 2.617
H28 -1892 7855 443 4.245 3.292 1.799
H29 0 -27 10 2.396 3.061 0.263
H30 -1 -13 -2 0.561 1.630 -0.508
H31 -4 6 -1 -1.334 0.544 0.172

# Nc1ccc([C@@H]2NC(=O)[C@@H]2S)cc1

Energy above the relaxed shape: 686 meV

atom Fx Fy Fz x y z
N1 -148 29 -224 -2.867 -2.641 0.220
C2 489 -805 2333 -1.927 -1.616 0.308
C3 1883 6834 -8755 -1.175 -1.531 1.564
C4 -1196 -1897 1162 -0.178 -0.471 1.520
C5 -330 -336 34 0.063 0.374 0.439
C6 44 -8 64 1.176 1.372 0.509
N7 -2 -26 -24 1.080 2.496 -0.421
C8 -1 -13 23 2.143 2.147 -1.212
O9 4 9 -10 2.578 2.586 -2.239
C10 -25 -11 -11 2.515 1.005 -0.241
S11 -10 -4 -7 2.821 -0.640 -0.856
C12 6 6 -25 -0.712 0.211 -0.708
C13 198 -6 373 -1.693 -0.768 -0.776
H14 -66 -45 -43 -3.602 -2.479 -0.447
H15 4 12 -56 -3.231 -2.953 1.105
H16 -988 -3894 5120 -1.322 -2.102 2.312
H17 151 183 -34 0.411 -0.364 2.423
H18 -4 -8 -4 1.346 1.681 1.541
H19 -15 16 4 0.350 3.173 -0.566
H20 15 12 15 3.393 1.272 0.344
H21 15 5 3 1.647 -0.802 -1.479
H22 -10 -5 9 -0.549 0.856 -1.563
H23 -15 -47 57 -2.283 -0.879 -1.678